Electron affinities of radicals, calculated (gas phase, 298.15 K, from a machine-learned potential, ±2 kJ/mol)

radical	anion	electron affinity (kJ/mol)
CS(=O)(=O)c1ccc(F)cc1C[NH]	CS(=O)(=O)c1ccc(F)cc1C[NH-]	176.7
CN(C)c1cccc(C=C[CH]C(=O)O)c1	CN(C)c1cccc(C=C[CH-]C(=O)O)c1	187.6
C=CC1C[C](CO)C(=O)O1	C=CC1C[C-](CO)C(=O)O1	196.6
Cc1cccc(C=CCC[O])c1	Cc1cccc(C=CCC[O-])c1	201.5
CC(=O)[CH]N[N+](=O)[O-]	CC(=O)[CH-]N[N+](=O)[O-]	228.8
C=CC1CC(C[O])C(=O)O1	C=CC1CC(C[O-])C(=O)O1	240.3
C=COC(=O)[CH]CF	C=COC(=O)[CH-]CF	242.1
[CH2]S(=O)(=O)c1ccc(F)cc1CN	[CH2-]S(=O)(=O)c1ccc(F)cc1CN	254.6
[CH2]C(=O)CN[N+](=O)[O-]	[CH2-]C(=O)CN[N+](=O)[O-]	263.8
[NH]C(=O)c1ccc(C=O)cn1	[NH-]C(=O)c1ccc(C=O)cn1	317.3
CN(C)c1cccc(C=CCC([O])=O)c1	CN(C)c1cccc(C=CCC(=O)[O-])c1	360.1